Molecules in contact (calculated, gas phase, best geometry found, against the relaxed molecules far apart, ±0.1 kcal/mol)

pair: energy gained on contact (kcal/mol), closest contact
O=C(O)[C@@H]1CN1 with C: 0.3, H···H 2.21 Å
CS[C@@H]1C[N@@]1[SiH3] with CF: 3.3, H···F 2.57 Å
C=O with NO: 6.3, O···H 1.93 Å
C#C[C@@H](Br)CCl with c1cnc[nH]1: 6.4, H···N 2.39 Å
C#CC=C=CN with Cl: 6.8, N···H 1.86 Å
O=C(O)CO[SiH3] with c1cnc[nH]1: 7.8, O···H 2.03 Å
NCN=C=O with CNC: 8.2, H···N 2.15 Å
C/[N+]([O-])=C/CO with O=c1cccc[nH]1: 13.1, O···H 1.83 Å